Electron affinities of radicals (computed, isolated molecules, 298.15 K, ±0.5 kcal/mol)

radical,anion,electron affinity (kcal/mol)
C=C(C=CC)c1ccc([NH])cc1,C=C(C=CC)c1ccc([NH-])cc1,42.1